## Heats of reaction, computed (isolated molecules, 298.15 K, machine-learned potential, ±3 kJ/mol)

reaction,ΔH (kJ/mol)
CCS(=O)(=O)NCN + ClCl = NCNS(=O)(=O)CCCl + Cl,-102
CCS(=O)(=O)NCN + C = CC + CS(=O)(=O)NCN,16
CCS(=O)(=O)NCN + ClCl = CC(Cl)S(=O)(=O)NCN + Cl,-105
Nc1cocc1F + ClCl = Nc1c(F)coc1Cl + Cl,-114
Nc1cocc1F + ClCl = Nc1coc(Cl)c1F + Cl,-107
Nc1cocc1F + O[N+](=O)[O-] = Nc1c(F)coc1[N+](=O)[O-] + O,-131
Nc1cocc1F + O[N+](=O)[O-] = Nc1coc([N+](=O)[O-])c1F + O,-98
O=C(O)C1CCNC1 + ClCl = O=C(O)C1CNC(Cl)C1 + Cl,-149
O=C(O)C1CCNC1 + CO = COC(=O)C1CCNC1 + O,-18
O=C(O)C1CCNC1 + CN = CNC(=O)C1CCNC1 + O,-32
O=C(O)C1CCNC1 = C1CCNC1 + O=C=O,-19
O=C(O)C1CCNC1 + ClCl = O=C(O)C1CCNC1Cl + Cl,-141
O=C(O)C1CCNC1 + C = CC1CCNC1 + O=CO,44
COC(=O)CN=CCN + [H][H] = COC(=O)CNCCN,-94
COC(=O)CN=CCN + O = CO + NCC=NCC(=O)O,20
COC(=O)CN=CCN + C = CCN=CCN + COC=O,27
COC(=O)CN=CCN + ClCl = COC(=O)CN=CC(N)Cl + Cl,-140
COC(=O)CN=CCN + C = C=NCC(=O)OC + CCN,38
COC(=O)CN=CCN + ClCl = COC(=O)C(Cl)N=CCN + Cl,-122
C1=CC1C1CC1 + Br = BrC1CC1C1CC1,-168
C1=CC1C1CC1 + ClCl = ClC1CC1C1C=C1 + Cl,-120
C1=CC1C1CC1 + ClCl = ClC1(C2CC2)C=C1 + Cl,-146
C1=CC1C1CC1 + Cl = ClC1CC1C1CC1,-161
C1=CC1C1CC1 + BrBr = BrC1C(Br)C1C1CC1,-206
C1=CC1C1CC1 + [H][H] = CCCC1C=C1,-150
C1=CC1C1CC1 + [H][H] = CC(C)C1C=C1,-158
C1=CC1C1CC1 + [H][H] = C1CC1C1CC1,-226
NNc1cnnnc1S + O[N+](=O)[O-] = NNc1c(S)nnnc1[N+](=O)[O-] + O,-90
NNc1cnnnc1S + ClCl = NNc1c(S)nnnc1Cl + Cl,-116